Enthalpies of homolysis (computed, gas phase, 298.15 K, some bonds left out, ±2 kJ/mol)

CC(C)c1ccncn1

| bond | radicals formed | enthalpy of homolysis (kJ/mol) |
| --- | --- | --- |
| C-C | methyl radical ([CH3]) + C[CH]c1ccncn1 | 326 |
| C-C | isopropyl radical (C[CH]C) + [c]1ccncn1 | 411 |
| C-H | [CH2]C(C)c1ccncn1 + hydrogen atom ([H]) | 428 |
| C-H | C[C](C)c1ccncn1 + hydrogen atom ([H]) | 362 |
| C-H | CC(C)c1[c]cncn1 + hydrogen atom ([H]) | 476 |
| C-H | CC(C)c1c[c]ncn1 + hydrogen atom ([H]) | 446 |
| C-H | CC(C)c1ccn[c]n1 + hydrogen atom ([H]) | 453 |

CC(C)c1nccc(-c2ccccc2)n1

| bond | radicals formed | enthalpy of homolysis (kJ/mol) |
| --- | --- | --- |
| C-C | methyl radical ([CH3]) + C[CH]c1nccc(-c2ccccc2)n1 | 327 |
| C-C | isopropyl radical (C[CH]C) + [c]1nccc(-c2ccccc2)n1 | 419 |
| C-C | CC(C)c1n[c]ccn1 + phenyl radical ([c]1ccccc1) | 475 |
| C-H | [CH2]C(C)c1nccc(-c2ccccc2)n1 + hydrogen atom ([H]) | 428 |
| C-H | C[C](C)c1nccc(-c2ccccc2)n1 + hydrogen atom ([H]) | 360 |
| C-H | CC(C)c1n[c]cc(-c2ccccc2)n1 + hydrogen atom ([H]) | 445 |
| C-H | CC(C)c1nc[c]c(-c2ccccc2)n1 + hydrogen atom ([H]) | 472 |
| C-H | CC(C)c1nccc(-c2[c]cccc2)n1 + hydrogen atom ([H]) | 466 |
| C-H | CC(C)c1nccc(-c2c[c]ccc2)n1 + hydrogen atom ([H]) | 471 |
| C-H | CC(C)c1nccc(-c2cc[c]cc2)n1 + hydrogen atom ([H]) | 472 |

CC(C)c1nccc(C2CCC2)n1

| bond | radicals formed | enthalpy of homolysis (kJ/mol) |
| --- | --- | --- |
| C-C | methyl radical ([CH3]) + C[CH]c1nccc(C2CCC2)n1 | 327 |
| C-C | isopropyl radical (C[CH]C) + [c]1nccc(C2CCC2)n1 | 419 |
| C-C | CC(C)c1n[c]ccn1 + [CH]1CCC1 | 422 |
| C-H | [CH2]C(C)c1nccc(C2CCC2)n1 + hydrogen atom ([H]) | 428 |
| C-H | CC(C)c1n[c]cc(C2CCC2)n1 + hydrogen atom ([H]) | 444 |
| C-H | CC(C)c1nc[c]c(C2CCC2)n1 + hydrogen atom ([H]) | 478 |
| C-H | CC(C)c1nccc([C]2CCC2)n1 + hydrogen atom ([H]) | 369 |
| C-H | CC(C)c1nccc(C2[CH]CC2)n1 + hydrogen atom ([H]) | 423 |
| C-H | CC(C)c1nccc(C2C[CH]C2)n1 + hydrogen atom ([H]) | 420 |